Geometry and vibrations (computed, isolated molecules, Å, at the energy minimum)

CS(=O)(=O)[C@@H]1CCCN[C@@H]2CCC[C@@H]12, C10H19NO2S

33
CS(=O)(=O)[C@@H]1CCCN[C@@H]2CCC[C@@H]12 C10H19NO2S
C 0.101 -2.583 -1.811
H 1.082 -2.249 -1.487
H 0.507 0.072 -2.297
H -2.100 -0.356 -1.919
O -0.591 -3.131 0.621
C 0.583 0.469 3.000
H 1.287 2.465 2.394
C 1.266 1.434 2.041
C -1.049 -0.633 -0.075
S -1.074 -2.379 -0.503
H 0.969 2.534 -2.310
H -0.236 -2.048 -2.694
H 1.074 -1.509 2.233
C -1.428 0.229 -1.290
H 1.189 0.233 3.873
H 0.114 -3.654 -2.001
C 0.339 2.068 -1.552
H -0.692 1.059 -3.110
H -0.474 2.775 -1.320
H 2.294 1.117 1.845
H -0.510 1.776 0.896
N 1.177 1.797 -0.394
H -0.636 -1.260 2.423
C 0.288 -0.764 2.133
C -0.283 0.805 -2.130
H -2.027 1.066 -0.925
H 1.094 -0.636 0.118
C 0.233 -0.251 0.669
C 0.462 1.273 0.759
H 1.648 2.651 -0.125
H -0.348 0.912 3.359
H -1.889 -0.611 0.628
O -2.371 -2.672 -1.047

Frequencies (harmonic, cm-1): 50, 62, 94, 150, 165, 205, 223, 238, 248, 278, 300, 318, 339, 379, 406, 448, 489, 504, 525, 541, 567, 644, 677, 769, 787, 800, 828, 873, 898, 934, 940, 951, 967, 970, 980, 995, 1034, 1052, 1089, 1095, 1107, 1126, 1142, 1165, 1193, 1196, 1208, 1222, 1242, 1258, 1284, 1292, 1301, 1308, 1325, 1337, 1347, 1350, 1354, 1362, 1377, 1387, 1390, 1400, 1424, 1462, 1465, 1484, 1494, 1498, 1501, 1502, 1512, 1517, 2916, 2934, 3027, 3034, 3042, 3045, 3045, 3048, 3064, 3077, 3081, 3089, 3093, 3096, 3106, 3128, 3165, 3182, 3522
Zero-point energy: 183.0 kcal/mol
Entropy at 298.15 K (vibrations below 60 cm^-1 counted as 60): 477.7 J/(mol K)
Rotational constants (GHz): 0.899, 0.528, 0.381

CS(=O)(=O)[C@@H]1CCCN[C@@H]2CCC[C@H]12, C10H19NO2S

33
CS(=O)(=O)[C@@H]1CCCN[C@@H]2CCC[C@H]12 C10H19NO2S
H -2.726 -1.725 1.782
H -3.105 0.605 1.254
C 2.266 1.173 0.448
H 0.777 2.724 0.645
C -1.154 -1.285 0.306
H 2.762 1.875 -0.226
H 1.728 2.444 2.090
S 0.276 -0.431 -2.670
H -2.245 0.756 2.784
H -0.229 -1.850 0.418
H 3.032 0.773 1.113
N 0.181 1.071 1.809
O -1.064 -0.283 -3.165
H -0.071 1.393 2.732
H -1.790 -1.837 -0.386
C 0.373 0.354 -1.057
H -1.295 2.074 0.673
H -1.735 0.401 -0.892
C -2.163 0.389 1.760
C 0.568 -2.158 -2.418
O 1.379 0.070 -3.441
C 1.690 0.011 -0.358
C -0.902 0.140 -0.237
H 1.529 -0.838 0.305
H 0.401 1.399 -1.388
C -1.030 1.056 0.991
C 1.226 1.938 1.266
H 1.520 -2.302 -1.916
H 0.606 -2.578 -3.421
H 2.433 -0.285 -1.100
C -1.838 -1.105 1.677
H -1.149 -1.376 2.475
H -0.251 -2.592 -1.855

Frequencies (harmonic, cm-1): 47, 92, 108, 130, 155, 179, 200, 215, 266, 270, 302, 317, 328, 360, 401, 415, 472, 532, 553, 604, 638, 687, 713, 762, 783, 827, 841, 858, 884, 906, 923, 936, 967, 971, 975, 1023, 1030, 1041, 1052, 1068, 1093, 1134, 1154, 1164, 1167, 1213, 1225, 1236, 1250, 1273, 1278, 1295, 1312, 1320, 1333, 1341, 1349, 1352, 1358, 1362, 1381, 1389, 1392, 1408, 1428, 1460, 1466, 1478, 1484, 1495, 1497, 1502, 1513, 1523, 2959, 2968, 3018, 3037, 3047, 3056, 3060, 3062, 3068, 3072, 3075, 3088, 3091, 3101, 3113, 3124, 3167, 3194, 3537
Zero-point energy: 183.4 kcal/mol
Entropy at 298.15 K (vibrations below 60 cm^-1 counted as 60): 476.5 J/(mol K)
Rotational constants (GHz): 0.950, 0.504, 0.393

CS(=O)(=O)[C@@H]1CCCO[C@@H](/C=N/c2cc(NN)ccn2)C1, C13H20N4O3S

41
CS(=O)(=O)[C@@H]1CCCO[C@@H](/C=N/c2cc(NN)ccn2)C1 C13H20N4O3S
H 0.897 -4.435 0.917
H 1.304 0.314 -5.359
H -1.033 1.813 2.846
N 0.249 0.494 -1.063
N -2.370 3.618 -5.517
C 0.691 -0.681 -0.858
H -1.682 4.137 -6.046
H 1.265 -2.053 4.447
H 0.041 -3.706 3.051
C 0.139 -1.002 2.948
N 0.865 0.334 -3.357
C 0.687 0.777 -4.600
H 0.987 0.560 1.724
H -0.631 0.080 1.247
H -2.577 3.535 -3.524
C -0.799 1.923 -2.656
H -1.508 1.943 4.562
H -2.226 0.665 3.547
H -0.285 2.075 -5.999
O -0.471 -0.484 5.438
C 1.040 -3.362 2.774
C 1.198 -3.449 1.268
H 1.752 -4.058 3.224
H -1.350 2.350 -1.829
C 0.325 -0.299 1.605
C 0.917 -1.205 0.532
C -0.986 2.366 -3.968
C -1.338 1.263 3.731
O 0.388 -2.522 0.558
N -1.872 3.391 -4.225
S -0.023 0.206 4.260
C 1.257 -1.968 3.360
H -2.537 2.737 -5.992
H 2.246 -3.296 0.989
O 1.181 0.987 4.313
C -0.213 1.770 -4.966
C 0.114 0.910 -2.411
H 2.226 -1.558 3.067
H -0.810 -1.542 2.964
H 2.005 -1.266 0.670
H 0.938 -1.362 -1.673

Frequencies (harmonic, cm-1): 14, 29, 39, 54, 70, 78, 116, 125, 138, 177, 197, 207, 212, 213, 241, 258, 273, 292, 326, 333, 343, 350, 394, 416, 428, 476, 486, 505, 516, 526, 544, 561, 598, 655, 668, 707, 749, 764, 781, 818, 824, 833, 869, 874, 894, 906, 921, 945, 962, 972, 982, 985, 990, 1004, 1019, 1046, 1084, 1106, 1122, 1137, 1148, 1166, 1174, 1185, 1222, 1225, 1228, 1275, 1281, 1286, 1312, 1321, 1327, 1331, 1350, 1352, 1362, 1369, 1372, 1383, 1391, 1400, 1410, 1424, 1439, 1461, 1466, 1485, 1493, 1498, 1501, 1509, 1526, 1620, 1652, 1696, 1700, 2980, 3000, 3034, 3046, 3058, 3062, 3064, 3081, 3095, 3098, 3102, 3114, 3166, 3169, 3179, 3195, 3216, 3461, 3566, 3621
Zero-point energy: 212.7 kcal/mol
Entropy at 298.15 K (vibrations below 60 cm^-1 counted as 60): 618.9 J/(mol K)
Rotational constants (GHz): 0.520, 0.112, 0.096

CS(=O)(=O)[C@@H]1CCCO[C@H](/C=N/c2cc(NN)ccn2)C1, C13H20N4O3S

41
CS(=O)(=O)[C@@H]1CCCO[C@H](/C=N/c2cc(NN)ccn2)C1 C13H20N4O3S
C 0.830 0.444 -1.439
H 2.353 -3.448 -2.060
C 2.349 -1.410 -1.416
H -2.144 0.075 -4.640
O 2.025 -0.127 -1.947
N 1.895 1.430 2.486
O -2.751 -2.237 -2.067
H -2.480 1.117 4.731
H 1.908 -1.542 -0.423
H 2.330 -2.260 -3.353
C 2.162 1.890 3.715
C -0.150 2.130 4.289
C -0.445 1.640 3.020
H 0.004 -3.134 -1.580
C 0.609 1.323 2.166
H 0.658 1.302 -2.097
H -0.431 -1.107 -0.609
H 3.211 1.963 3.973
H 1.493 2.616 5.615
H -1.274 0.140 -1.459
N 0.251 0.821 0.889
H 0.192 -3.380 -3.308
H -1.456 1.500 2.671
N -2.455 2.082 5.043
C 1.090 0.977 -0.055
S -2.024 -1.816 -3.232
N -1.127 2.516 5.181
H -3.731 -0.558 -4.132
C 1.203 2.254 4.638
H -0.845 2.548 6.145
H 3.432 -1.428 -1.301
H -2.780 0.429 -2.996
C -2.729 -0.295 -3.803
H 0.060 -0.858 -3.604
C 0.400 -2.687 -2.494
C -0.381 -0.482 -1.500
O -1.937 -2.686 -4.371
C 1.910 -2.501 -2.375
H 2.044 1.486 0.092
H -2.912 2.651 4.343
C -0.359 -1.378 -2.738

Frequencies (harmonic, cm-1): 10, 26, 35, 54, 75, 92, 109, 114, 139, 178, 189, 201, 216, 224, 233, 252, 277, 305, 311, 333, 338, 355, 393, 436, 449, 474, 485, 506, 516, 538, 543, 560, 593, 633, 673, 696, 755, 758, 785, 799, 823, 832, 867, 876, 889, 906, 920, 940, 953, 968, 985, 987, 1005, 1008, 1022, 1041, 1078, 1088, 1125, 1126, 1147, 1156, 1167, 1178, 1213, 1216, 1228, 1270, 1284, 1287, 1310, 1315, 1321, 1328, 1346, 1351, 1352, 1364, 1368, 1375, 1390, 1401, 1404, 1416, 1455, 1462, 1463, 1479, 1490, 1500, 1506, 1519, 1523, 1617, 1652, 1696, 1698, 3024, 3029, 3037, 3042, 3055, 3064, 3078, 3084, 3086, 3097, 3107, 3119, 3167, 3173, 3181, 3195, 3221, 3461, 3566, 3623
Zero-point energy: 212.6 kcal/mol
Entropy at 298.15 K (vibrations below 60 cm^-1 counted as 60): 617.9 J/(mol K)
Rotational constants (GHz): 0.495, 0.121, 0.103

CS(=O)(=O)[C@@H]1CCCO[C@H](CNc2ccccc2)N1, C13H20N2O3S

39
CS(=O)(=O)[C@@H]1CCCO[C@H](CNc2ccccc2)N1 C13H20N2O3S
H 1.562 1.125 -1.192
N 1.921 0.645 -0.380
H -3.483 0.574 4.343
H -0.995 0.228 -2.939
C -0.412 0.680 0.223
H 6.721 -1.414 -1.155
H 3.707 1.484 -2.103
H -4.540 0.030 -0.526
H 5.949 0.544 -2.474
C 3.169 0.063 -0.585
C -2.907 0.798 3.449
O -3.662 -1.425 2.327
H 5.201 -2.414 0.526
H -1.902 0.395 3.518
H 1.145 -0.247 1.342
H -0.279 1.643 0.718
H -3.099 1.234 -2.075
C -1.343 0.057 -1.921
H -1.376 -1.057 0.727
H 0.741 -1.101 -0.150
H -3.293 -0.410 -2.662
C 5.734 -1.004 -0.998
H -3.417 -1.315 -0.417
H -2.793 1.491 0.602
C 5.298 0.094 -1.736
C -2.792 0.401 0.670
H -1.021 -0.947 -1.628
C -3.482 -0.230 -0.537
C 4.035 0.623 -1.534
N -1.440 -0.061 0.893
C 4.881 -1.561 -0.057
C 0.888 -0.103 0.292
C -2.856 0.192 -1.863
O -5.052 0.607 1.988
O -0.715 1.054 -1.122
S -3.762 -0.006 2.131
C 3.606 -1.041 0.151
H 2.962 -1.495 0.890
H -2.900 1.869 3.265

Frequencies (harmonic, cm-1): 25, 35, 42, 64, 87, 98, 132, 163, 175, 190, 213, 233, 242, 254, 267, 319, 332, 338, 396, 415, 441, 464, 500, 508, 516, 540, 544, 591, 626, 642, 661, 703, 736, 764, 767, 799, 818, 831, 862, 869, 889, 898, 946, 965, 970, 975, 988, 992, 1012, 1029, 1049, 1068, 1098, 1102, 1121, 1128, 1153, 1170, 1175, 1178, 1191, 1201, 1209, 1242, 1264, 1286, 1289, 1304, 1328, 1344, 1347, 1358, 1363, 1368, 1387, 1396, 1404, 1411, 1421, 1456, 1468, 1472, 1480, 1494, 1509, 1518, 1520, 1529, 1546, 1638, 1658, 2945, 3021, 3038, 3041, 3066, 3068, 3076, 3078, 3088, 3099, 3104, 3167, 3169, 3182, 3190, 3192, 3203, 3212, 3537, 3576
Zero-point energy: 206.7 kcal/mol
Entropy at 298.15 K (vibrations below 60 cm^-1 counted as 60): 574.6 J/(mol K)
Rotational constants (GHz): 0.837, 0.136, 0.125

CS(=O)(=O)[C@@H]1CCCSC1, C6H12O2S2

22
CS(=O)(=O)[C@@H]1CCCSC1 C6H12O2S2
H 0.737 1.676 -0.496
H -2.139 -2.201 -1.189
C -0.097 1.368 0.141
S 1.275 -0.842 2.025
C 0.224 1.682 1.599
O 0.365 -0.194 -2.604
H 1.718 -0.663 -0.337
C 0.867 -0.972 0.271
H -0.499 -2.695 -1.740
C -0.349 -0.124 -0.079
H 2.339 1.237 1.505
H 0.689 -2.031 0.092
H 1.669 1.187 3.136
O -1.963 0.478 -2.048
C 1.464 0.953 2.093
H -1.714 -2.142 -2.919
H 0.381 2.757 1.698
H -0.973 1.929 -0.179
H -0.625 1.415 2.231
H -1.217 -0.447 0.501
S -0.813 -0.343 -1.797
C -1.339 -2.028 -1.904

Frequencies (harmonic, cm-1): 48, 98, 154, 186, 196, 232, 255, 303, 320, 351, 359, 434, 472, 505, 543, 689, 742, 768, 795, 839, 849, 879, 953, 964, 967, 988, 1068, 1081, 1108, 1122, 1176, 1195, 1227, 1259, 1296, 1302, 1326, 1351, 1353, 1370, 1387, 1392, 1460, 1466, 1471, 1474, 1487, 1506, 3037, 3039, 3042, 3057, 3063, 3064, 3086, 3111, 3113, 3119, 3167, 3180
Zero-point energy: 114.1 kcal/mol
Entropy at 298.15 K (vibrations below 60 cm^-1 counted as 60): 422.5 J/(mol K)
Rotational constants (GHz): 1.961, 0.642, 0.554